**Computed bonds broken and formed (isolated molecules, 298.15 K, bond dissociation enthalpies in kcal/mol, machine-learned potential, ±0.5 kcal/mol)**

CCCC(=O)OCF + BrBr → CCBr + O=C(CBr)OCF
Broken: C-C in CCCC(=O)OCF 85.7, Br-Br in BrBr 46.0
Formed: C-Br in CCBr 70.9, C-Br in O=C(CBr)OCF 62.3
ΔH = 131.7 - 133.2 = -1.5 kcal/mol